Distorted molecules, computed positions (Å), displacements from the relaxed shape (Å), forces (eV/Å, ±0.009) and work on the way back, half of force times distance (eV). Atoms in the order of the SMILES, hydrogens last

CCCSCC(C)(C)C

C1: at (-2.571, -1.241, 2.805); moved by (-0.038, -0.008, -0.006); force (1.679, 0.653, 1.179); work (0.038)
C2: at (-1.066, -1.198, 2.354); moved by (0.017, 0.047, 0.008); force (-1.100, -1.820, -0.362); work (0.054)
C3: at (-0.613, 0.163, 1.956); moved by (0.008, 0.023, 0.033); force (-0.150, -0.969, -3.120); work (0.063)
S4: at (1.103, 0.201, 1.331); moved by (0.004, -0.007, -0.032); force (0.109, 0.541, 1.416); work (0.024)
C5: at (0.972, -0.531, -0.260); moved by (0.021, -0.020, 0.037); force (-1.125, 1.409, -1.262); work (0.049)
C6: at (0.934, 0.460, -1.456); moved by (-0.017, -0.027, 0.008); force (0.636, 1.165, 0.671); work (0.018)
C7: at (-0.223, 1.457, -1.373); moved by (-0.001, 0.003, -0.019); force (-0.319, -0.899, 0.709); work (0.008)
C8: at (2.257, 1.266, -1.465); moved by (-0.005, -0.001, 0.019); force (0.287, -0.969, -1.894); work (0.018)
C9: at (0.803, -0.332, -2.719); moved by (-0.020, -0.010, 0.034); force (0.957, -0.026, -2.060); work (0.044)
H10: at (-3.196, -0.912, 2.002); moved by (0.002, -0.006, -0.009); force (-0.477, 0.228, -0.392); work (-0.001)
H11: at (-2.666, -0.552, 3.677); moved by (0.000, 0.001, 0.025); force (-0.240, -0.372, -0.656); work (0.008)
H12: at (-2.886, -2.224, 3.148); moved by (-0.032, 0.001, 0.020); force (0.131, -0.053, -0.174); work (0.004)
H13: at (-0.397, -1.592, 3.113); moved by (0.033, 0.013, -0.029); force (-0.091, -0.043, 0.291); work (0.006)
H14: at (-0.973, -1.912, 1.496); moved by (-0.006, 0.029, -0.016); force (0.071, 0.612, 0.507); work (-0.005)
H15: at (-0.691, 0.836, 2.726); moved by (-0.021, 0.010, -0.045); force (0.081, 1.645, 1.936); work (0.036)
H16: at (-1.262, 0.536, 1.139); moved by (0.003, -0.011, -0.003); force (0.287, -0.044, 0.370); work (0.000)
H17: at (1.793, -1.172, -0.405); moved by (0.002, 0.024, 0.009); force (1.020, -0.966, -0.094); work (0.011)
H18: at (0.061, -1.085, -0.326); moved by (0.020, 0.028, -0.009); force (-0.594, -0.755, 0.174); work (0.017)
H19: at (-0.199, 2.050, -0.474); moved by (-0.037, 0.016, -0.041); force (0.187, 0.098, 0.547); work (0.014)
H20: at (-1.189, 0.937, -1.381); moved by (-0.015, 0.018, -0.014); force (0.082, 0.086, -0.166); work (-0.001)
H21: at (-0.184, 2.159, -2.170); moved by (0.033, 0.009, 0.024); force (-0.002, 0.386, -0.909); work (0.009)
H22: at (2.311, 1.947, -2.348); moved by (0.030, -0.008, -0.017); force (-0.215, -0.401, 0.628); work (0.007)
H23: at (3.106, 0.557, -1.596); moved by (-0.007, -0.035, -0.019); force (-0.407, 0.434, 0.237); work (0.008)
H24: at (2.407, 1.837, -0.583); moved by (0.025, -0.010, -0.014); force (0.022, 0.429, 0.827); work (0.008)
H25: at (1.663, -1.023, -2.874); moved by (0.016, 0.007, -0.020); force (-0.615, 0.225, 0.313); work (0.007)
H26: at (-0.127, -0.885, -2.800); moved by (-0.014, 0.000, -0.028); force (-0.141, -0.225, 0.242); work (0.002)
H27: at (0.833, 0.320, -3.643); moved by (-0.002, -0.018, -0.022); force (-0.075, -0.372, 1.043); work (0.008)

Sum of the work: 0.457 eV. Energy above the relaxed shape: 0.453 eV

CC(C)N(C(=O)O)N(C)C

C1: at (-1.285, -1.506, 1.083); moved by (0.000, 0.000, 0.000); force (0.041, 0.040, 0.119); work (0.000)
C2: at (-1.008, -0.373, 0.104); moved by (0.000, 0.000, 0.000); force (-0.724, -0.062, 0.476); work (0.000)
C3: at (-2.186, 0.586, -0.015); moved by (0.000, 0.000, 0.000); force (0.079, 0.151, 0.064); work (0.000)
N4: at (0.241, 0.332, 0.421); moved by (0.000, 0.000, 0.000); force (0.910, -2.892, -6.245); work (0.000)
C5: at (0.665, 0.996, 1.347); moved by (0.256, -0.023, -0.254); force (-15.965, 0.585, 14.044); work (3.834)
O6: at (-0.447, 1.100, 2.447); moved by (0.000, 0.000, 0.000); force (4.141, -0.648, -4.587); work (0.000)
O7: at (1.612, 1.598, 1.728); moved by (0.000, 0.000, 0.000); force (7.254, 2.629, -0.863); work (0.000)
N8: at (1.327, 0.318, -0.475); moved by (0.000, 0.000, 0.000); force (0.823, -0.746, -2.123); work (0.000)
C9: at (1.847, -1.031, -0.675); moved by (0.000, 0.000, 0.000); force (0.069, -0.086, -0.077); work (0.000)
C10: at (0.996, 0.973, -1.736); moved by (0.000, 0.000, 0.000); force (0.025, -0.004, -0.124); work (0.000)
H11: at (-1.458, -1.108, 2.080); moved by (0.000, 0.000, 0.000); force (0.095, 0.136, -0.034); work (0.000)
H12: at (-2.171, -2.057, 0.766); moved by (0.000, 0.000, 0.000); force (0.047, 0.035, -0.112); work (0.000)
H13: at (-0.445, -2.198, 1.121); moved by (0.000, 0.000, 0.000); force (0.019, -0.048, 0.007); work (0.000)
H14: at (-0.831, -0.813, -0.880); moved by (0.000, 0.000, 0.000); force (0.173, 0.101, 0.045); work (0.000)
H15: at (-3.074, 0.040, -0.332); moved by (0.000, 0.000, 0.000); force (0.058, -0.084, -0.065); work (0.000)
H16: at (-2.385, 1.056, 0.944); moved by (0.000, 0.000, 0.000); force (0.151, -0.023, 0.052); work (0.000)
H17: at (-1.978, 1.363, -0.751); moved by (0.000, 0.000, 0.000); force (-0.025, 0.001, -0.009); work (0.000)
H18: at (2.090, 1.372, 0.910); moved by (0.000, 0.000, 0.000); force (2.791, 0.859, -0.624); work (0.000)
H19: at (2.106, -1.456, 0.292); moved by (0.000, 0.000, 0.000); force (0.000, -0.026, 0.004); work (0.000)
H20: at (1.130, -1.689, -1.178); moved by (0.000, 0.000, 0.000); force (0.016, 0.031, 0.017); work (0.000)
H21: at (2.743, -0.966, -1.288); moved by (0.000, 0.000, 0.000); force (0.006, -0.004, 0.015); work (0.000)
H22: at (0.227, 0.436, -2.301); moved by (0.000, 0.000, 0.000); force (0.031, 0.013, 0.031); work (0.000)
H23: at (0.647, 1.981, -1.528); moved by (0.000, 0.000, 0.000); force (-0.014, 0.021, -0.016); work (0.000)
H24: at (1.897, 1.024, -2.343); moved by (0.000, 0.000, 0.000); force (-0.002, 0.021, 0.000); work (0.000)

Sum of the work: 3.834 eV. Energy above the relaxed shape: 4.536 eV

C#CC/C(=C/C=C)C(=O)c1ccc(F)cc1

C1: at (-0.198, 0.896, 4.931); moved by (-0.060, 0.004, 0.210); force (0.346, 6.015, -17.728); work (1.860)
C2: at (-0.019, 1.329, 3.519); moved by (0.067, 0.023, -0.071); force (-1.357, -4.949, 14.554); work (0.619)
C3: at (-0.031, 1.756, 2.199); moved by (0.000, -0.045, -0.021); force (-3.452, 5.354, 0.145); work (0.122)
C4: at (0.428, 0.902, 1.217); moved by (0.045, 0.134, 0.023); force (-0.298, -6.506, -4.591); work (0.495)
C5: at (0.627, -0.452, 1.469); moved by (-0.139, 0.027, -0.048); force (2.876, 2.085, 1.266); work (0.202)
C6: at (1.408, -1.271, 0.549); moved by (0.117, 0.218, -0.063); force (-1.599, -6.466, 5.582); work (0.974)
C7: at (1.593, -2.674, 1.022); moved by (-0.022, 0.043, -0.015); force (-0.882, 4.239, 1.891); work (-0.087)
C8: at (0.487, 1.275, -0.256); moved by (0.037, -0.061, -0.066); force (2.250, 7.858, 4.709); work (0.353)
O9: at (1.060, 2.562, -0.187); moved by (0.061, 0.152, 0.176); force (-2.307, -5.634, -2.387); work (0.709)
C10: at (-0.212, 0.654, -1.326); moved by (-0.007, 0.024, 0.000); force (-1.643, -2.842, -1.743); work (0.028)
C11: at (0.128, 1.009, -2.730); moved by (0.007, -0.018, -0.104); force (-7.413, -6.725, 3.127); work (0.128)
C12: at (-0.670, 0.425, -3.735); moved by (-0.180, -0.006, -0.018); force (3.419, 1.017, -1.311); work (0.299)
C13: at (-1.559, -0.703, -3.621); moved by (-0.117, -0.154, -0.136); force (8.548, 9.783, 13.971); work (2.203)
F14: at (-2.057, -1.234, -4.468); moved by (-0.016, -0.110, 0.068); force (-7.353, -7.719, -13.851); work (-0.012)
C15: at (-1.851, -1.023, -2.335); moved by (-0.051, -0.068, -0.123); force (3.657, 3.591, 4.708); work (0.505)
C16: at (-1.211, -0.379, -1.059); moved by (-0.044, -0.018, 0.069); force (2.994, 3.621, -13.398); work (0.561)
H17: at (-0.069, 0.530, 5.801); moved by (0.114, -0.014, 0.078); force (0.976, -2.308, 5.719); work (-0.295)
H18: at (0.619, 2.616, 2.181); moved by (-0.049, -0.020, 0.027); force (0.290, 0.825, -0.185); work (0.018)
H19: at (-1.117, 2.280, 1.975); moved by (-0.109, 0.072, 0.028); force (2.280, -1.309, 0.237); work (0.168)
H20: at (0.786, -0.682, 2.563); moved by (0.061, 0.075, -0.002); force (-0.743, -0.251, -1.232); work (0.031)
H21: at (1.404, -1.100, -0.446); moved by (-0.030, 0.133, -0.018); force (0.521, 0.582, -2.996); work (-0.058)
H22: at (1.481, -3.093, 2.139); moved by (-0.007, -0.092, 0.066); force (-0.016, 1.760, -2.458); work (0.162)
H23: at (1.903, -3.445, 0.417); moved by (-0.111, 0.013, 0.057); force (0.905, -1.258, -1.710); work (0.107)
H24: at (0.706, 1.736, -2.531); moved by (-0.151, -0.070, 0.230); force (4.735, 5.671, -1.187); work (0.692)
H25: at (-0.215, 0.758, -4.679); moved by (0.033, 0.047, 0.053); force (-1.139, -0.451, -0.367); work (0.039)
H26: at (-2.654, -1.568, -2.143); moved by (-0.101, 0.149, -0.060); force (-3.144, -2.924, 0.756); work (0.082)
H27: at (-1.440, -0.696, -0.229); moved by (-0.016, -0.029, -0.105); force (-2.450, -3.057, 8.479); work (0.381)

Sum of the work: 10.288 eV. Energy above the relaxed shape: 10.876 eV

C/C(=C\[C@H]1CO1)CN

C1: at (0.124, -1.874, 0.247); moved by (-0.129, -0.107, -0.158); force (6.486, 3.296, 11.081); work (1.470)
C2: at (0.384, -0.337, 0.357); moved by (-0.048, -0.058, -0.049); force (0.863, 0.748, -1.782); work (-0.001)
C3: at (0.118, 0.511, -0.741); moved by (0.005, -0.030, -0.137); force (1.404, -0.505, 5.684); work (0.378)
C4: at (-0.450, 0.267, -2.022); moved by (0.005, 0.113, -0.117); force (4.005, -6.314, 2.868); work (0.515)
C5: at (-1.305, 1.129, -2.552); moved by (0.014, 0.049, 0.091); force (-4.157, 3.034, -5.242); work (0.193)
O6: at (0.173, 1.041, -3.014); moved by (0.134, 0.143, 0.021); force (-2.002, 0.215, -0.690); work (0.126)
C7: at (1.052, 0.157, 1.762); moved by (0.040, -0.140, 0.094); force (-29.513, 11.173, -4.846); work (1.600)
N8: at (-0.012, -0.033, 2.748); moved by (-0.133, -0.070, -0.056); force (6.396, -0.984, 3.946); work (0.501)
H9: at (-0.139, -1.974, -0.620); moved by (0.008, 0.175, -0.090); force (-3.251, -2.511, -8.924); work (-0.169)
H10: at (-0.483, -1.947, 1.121); moved by (-0.072, 0.113, -0.096); force (-1.347, -1.119, -0.089); work (0.010)
H11: at (1.138, -2.415, 0.639); moved by (-0.074, -0.161, 0.048); force (-2.254, 0.997, -1.570); work (0.035)
H12: at (0.303, 1.550, -0.506); moved by (0.010, -0.055, -0.015); force (0.082, 0.343, -0.180); work (0.008)
H13: at (-0.480, -0.856, -2.135); moved by (0.095, 0.045, -0.025); force (-0.466, 1.225, -0.887); work (-0.017)
H14: at (-2.121, 0.744, -3.321); moved by (-0.067, 0.056, 0.013); force (1.979, 0.986, 1.493); work (0.029)
H15: at (-1.504, 2.098, -2.120); moved by (0.037, 0.051, 0.088); force (-0.078, -0.136, 0.192); work (-0.004)
H16: at (1.245, 1.507, 1.378); moved by (0.017, 0.148, -0.134); force (-0.602, -3.244, 1.371); work (0.337)
H17: at (1.811, -0.018, 1.695); moved by (-0.149, 0.185, -0.186); force (26.272, -7.644, 0.171); work (2.680)
H18: at (0.604, 0.289, 3.643); moved by (0.042, -0.031, -0.025); force (-2.635, -1.162, -1.850); work (0.014)
H19: at (-0.743, 0.602, 2.707); moved by (-0.022, 0.013, -0.002); force (-1.180, 1.602, -0.744); work (-0.024)

Sum of the work: 7.682 eV. Energy above the relaxed shape: 7.786 eV